Calculated bonds broken and formed (gas phase, 298.15 K, bond dissociation enthalpies in kJ/mol, ±2 kJ/mol):

CC(=O)CC(Br)c1ccccc1 + O -> CC(=O)CC(O)Br + c1ccccc1: ΔH 35.1 kJ/mol
  broken: C-C in CC(=O)CC(Br)c1ccccc1 424.9, O-H in O 496.4
  formed: C-O in CC(=O)CC(O)Br 415.2, C-H in c1ccccc1 471.0

CC(=O)CC(c1ccccc1)[N+](=O)[O-] + O -> Oc1ccccc1 + CC(=O)CC[N+](=O)[O-]: ΔH 40.0 kJ/mol
  broken: C-C in CC(=O)CC(c1ccccc1)[N+](=O)[O-] 421.2, O-H in O 496.4
  formed: C-O in Oc1ccccc1 465.9, C-H in CC(=O)CC[N+](=O)[O-] 411.7